Conformers (calculated, gas phase, atoms numbered as in the SMILES, hydrogens last, from a machine-learned potential, ±0.1 kcal/mol)

N#C[C@@]12CCC[C@@H](Oc3ccnc(OB(O)O)n3)[C@@H](S)C[C@@H]1C2:

conformer: shape | energy above the lowest (kcal/mol)
- 1: C6-C7-O8-C9 -154°; C7-O8-C9-C10 -179°; N12-C13-O14-B15 0°; C13-O14-B15-O16 0°; O14-B15-O16-H33 0°; hydrogen bond O16-H···N12 1.87 Å | 0.00
- 2: C6-C7-O8-C9 -73°; C7-O8-C9-C10 177°; N12-C13-O14-B15 0°; C13-O14-B15-O16 180°; O14-B15-O16-H33 180°; hydrogen bond O17-H···N12 1.85 Å | 0.15
- 3: C6-C7-O8-C9 59°; C7-O8-C9-C10 170°; N12-C13-O14-B15 167°; C13-O14-B15-O16 -178°; O14-B15-O16-H33 -180°; hydrogen bond O17-H···N18 1.92 Å | 9.60
- 4: C6-C7-O8-C9 -84°; C7-O8-C9-C10 -179°; N12-C13-O14-B15 124°; C13-O14-B15-O16 167°; O14-B15-O16-H33 175° | 14.09

CS[C@@H]1C[C@@H]([N+](=O)[O-])CCC1=O:

- 1: C1-S2-C3-C4 -172°; C4-C5-N6-O7 -124° | 0.00
- 2: C1-S2-C3-C4 -170°; C4-C5-N6-O7 2° | 2.11
- 3: C1-S2-C3-C4 -170°; C4-C5-N6-O7 72° | 2.26
- 4: C1-S2-C3-C4 -79°; C4-C5-N6-O7 -120° | 2.45
- 5: C1-S2-C3-C4 67°; C4-C5-N6-O7 4° | 2.70

O=C(O)c1cnccc1Cl:

- 1: O1-C2-O3-H11 2°; O1-C2-C4-C5 -155° | 0.00
- 2: O1-C2-O3-H11 -2°; O1-C2-C4-C5 -26° | 0.40
- 3: O1-C2-O3-H11 -178°; O1-C2-C4-C5 -10° | 2.95

CP(C)[C@@H]1CNCC[C@@H]2[C@@H]([C@H](Oc3cnsn3)C(=O)O)CSC[C@@H]21:

- 1: C1-P2-C4-C5 -159°; C9-C10-C11-O12 57°; C10-C11-O12-C13 171°; C11-O12-C13-C14 176°; C10-C11-C18-O19 103° | 0.00
- 2: C1-P2-C4-C5 33°; C9-C10-C11-O12 -44°; C10-C11-O12-C13 172°; C11-O12-C13-C14 179°; C10-C11-C18-O19 92°; C8 on C9 axial; C11 on C10 axial; C4 on C24 equatorial | 0.46
- 3: C1-P2-C4-C5 -75°; C9-C10-C11-O12 -26°; C10-C11-O12-C13 -69°; C11-O12-C13-C14 -175°; C10-C11-C18-O19 150°; C8 on C9 axial; C11 on C10 axial; C4 on C24 equatorial | 0.65
- 4: C1-P2-C4-C5 -56°; C9-C10-C11-O12 -174°; C10-C11-O12-C13 146°; C11-O12-C13-C14 -165°; C10-C11-C18-O19 7°; hydrogen bond O20-H···N17 1.87 Å | 2.40
- 5: C1-P2-C4-C5 95°; C9-C10-C11-O12 -166°; C10-C11-O12-C13 82°; C11-O12-C13-C14 -177°; C10-C11-C18-O19 -24° | 3.26

CP(C)[C@@H]1CNCC[C@@H]2[C@H]([C@@H](Oc3cnsn3)C(=O)O)CSC[C@@H]21:

- 1: C1-P2-C4-C5 -156°; C9-C10-C11-O12 -76°; C10-C11-O12-C13 -168°; C11-O12-C13-C14 -176°; C10-C11-C18-O19 -108°; C8 on C9 axial; C11 on C10 equatorial; C4 on C24 equatorial | 0.00
- 2: C1-P2-C4-C5 -175°; C9-C10-C11-O12 175°; C10-C11-O12-C13 -170°; C11-O12-C13-C14 -179°; C10-C11-C18-O19 -82°; C8 on C9 axial; C11 on C10 equatorial; C4 on C24 equatorial | 3.24
- 3: C1-P2-C4-C5 -174°; C9-C10-C11-O12 169°; C10-C11-O12-C13 -81°; C11-O12-C13-C14 178°; C10-C11-C18-O19 -72°; C8 on C9 axial; C11 on C10 equatorial; C4 on C24 equatorial | 4.56
- 4: C1-P2-C4-C5 -47°; C9-C10-C11-O12 57°; C10-C11-O12-C13 -175°; C11-O12-C13-C14 -179°; C10-C11-C18-O19 -81° | 7.78

CP(C)[C@@H]1CNCC[C@@H]2[C@H]([C@H](Oc3cnsn3)C(=O)O)CSC[C@@H]21:

- 1: C1-P2-C4-C5 94°; C9-C10-C11-O12 50°; C10-C11-O12-C13 164°; C11-O12-C13-C14 175°; C10-C11-C18-O19 110°; C8 on C9 axial; C11 on C10 equatorial; C4 on C24 equatorial | 0.00
- 2: C1-P2-C4-C5 94°; C9-C10-C11-O12 38°; C10-C11-O12-C13 72°; C11-O12-C13-C14 -174°; C10-C11-C18-O19 105°; C8 on C9 axial; C11 on C10 equatorial; C4 on C24 equatorial | 1.35
- 3: C1-P2-C4-C5 -75°; C9-C10-C11-O12 -175°; C10-C11-O12-C13 -62°; C11-O12-C13-C14 -172°; C10-C11-C18-O19 112°; C8 on C9 axial; C11 on C10 equatorial; C4 on C24 equatorial | 3.89
- 4: C1-P2-C4-C5 -57°; C9-C10-C11-O12 179°; C10-C11-O12-C13 149°; C11-O12-C13-C14 -165°; C10-C11-C18-O19 15°; hydrogen bond O20-H···N17 1.91 Å | 4.21
- 5: C1-P2-C4-C5 -158°; C9-C10-C11-O12 40°; C10-C11-O12-C13 64°; C11-O12-C13-C14 26°; C10-C11-C18-O19 105°; C8 on C9 axial; C11 on C10 equatorial; C4 on C24 equatorial | 4.78